## Calculated tautomers (gas phase, 298.15 K, ±0.9 to 1.9 kJ/mol)

tautomer A: tautomer B, ΔH (A to B) (kJ/mol), ΔG (A to B) (kJ/mol), B at equilibrium (%)
CC#CC=C(O)F: CC#CCC(=O)F, -64.2, -66.2, >99
C=C(O)OC(O)=CC#CC: CC#CCC(=O)OC(C)=O, -154.4, -155.6, >99
CC#CC=C(O)OC(C)=O: CC#CCC(=O)OC(C)=O, -55.9, -55.2, >99
C=C(O)OC(=O)CC#CC: CC#CCC(=O)OC(C)=O, -79.2, -82.1, >99
CC#CC=C(O)[SiH3]: CC#CCC(=O)[SiH3], 8.0, 5.6, 9
C=C(O)B(O)O: CC(=O)B(O)O, -25.3, -27.7, >99
C=C(O)Br: CC(=O)Br, -87.6, -87.1, >99
CC(=O)C(O)=CC(F)(F)F: CC(=O)C(=O)CC(F)(F)F, -20.2, -23.3, >99
C=C(O)C(=O)CC(F)(F)F: CC(=O)C(=O)CC(F)(F)F, -21.4, -26.1, >99
C=C(O)C(O)=CC(F)(F)F: CC(=O)C(=O)CC(F)(F)F, -67.8, -72.0, >99